## Effects of one substituent, calculated (isolated molecules, 298.15 K, ±0.02 eV)

### Bond dissociation enthalpy

substituent: molecule | product | bond dissociation enthalpy (eV)
- ethyl: C#CCNC(=O)NCCC | C#C[CH]NC(=O)NCCC + [H] | 3.550
- acetyl: C#CCNC(=O)NCC(C)=O | C#C[CH]NC(=O)NCC(C)=O + [H] | 3.551
- H: C#CCNC(=O)NC | C#C[CH]NC(=O)NC + [H] | 3.555
- methoxy: C#CCNC(=O)NCOC | C#C[CH]NC(=O)NCOC + [H] | 3.561
- mercapto: C#CCNC(=O)NCS | C#C[CH]NC(=O)NCS + [H] | 3.566

### Deprotonation enthalpy

substituent: molecule | product | deprotonation enthalpy (eV)
- formyl: NCC(=O)NCC=O | NCC(=O)N[CH-]C=O | 15.143
- carboxy: NCC(=O)NCC(=O)O | NCC(=O)N[CH-]C(=O)O | 15.463
- methylsulfonyl: CS(=O)(=O)CNC(=O)CN | CS(=O)(=O)[CH-]NC(=O)CN | 15.659
- carbamoyl: NCC(=O)NCC(N)=O | NCC(=O)N[CH-]C(N)=O | 15.744
- methylsulfinyl: CS(=O)CNC(=O)CN | CS(=O)[CH-]NC(=O)CN | 16.008

### Proton affinity

substituent: molecule | product | proton affinity (eV)
- chloro: O=S(=O)(CCc1ccccc1)NCCl | O=S(=[OH+])(CCc1ccccc1)NCCl | 8.348
- bromo: O=S(=O)(CCc1ccccc1)NCBr | O=S(=[OH+])(CCc1ccccc1)NCBr | 8.370
- vinyl: C=CCNS(=O)(=O)CCc1ccccc1 | C=CCNS(=O)(=[OH+])CCc1ccccc1 | 8.727
- H: CNS(=O)(=O)CCc1ccccc1 | CNS(=O)(=[OH+])CCc1ccccc1 | 8.744
- acetoxy: CC(=O)OCNS(=O)(=O)CCc1ccccc1 | CC(=O)OCNS(=O)(=[OH+])CCc1ccccc1 | 8.880